# Conformers, calculated (gas phase, atoms numbered as in the SMILES, hydrogens last, ±0.4 kJ/mol)

## CS[C@H]1CN[C@H]2[C@@H]3CN(C(=O)[C@@H]4CCCSC4)[C@@H]3[C@@H]21

conformer: shape, ΔE (kJ/mol)
1: C1-S2-C3-C4 -178°; C8-N9-C10-O11 -10°; N9-C10-C12-C13 -102°; C10 on C12 equatorial, 0.0
2: C1-S2-C3-C4 171°; C8-N9-C10-O11 -173°; N9-C10-C12-C13 -99°; C10 on C12 equatorial, 1.7
3: C1-S2-C3-C4 -176°; C8-N9-C10-O11 7°; N9-C10-C12-C13 -107°; C10 on C12 equatorial, 3.1
4: C1-S2-C3-C4 69°; C8-N9-C10-O11 -17°; N9-C10-C12-C13 -169°; C10 on C12 equatorial, 4.2
5: C1-S2-C3-C4 178°; C8-N9-C10-O11 -163°; N9-C10-C12-C13 -102°; C10 on C12 equatorial, 5.7

## CCNc1ccn(/C=N\c2ccnnn2)n1

1: C1-C2-N3-C4 -72°; C2-N3-C4-C5 166°; C6-N7-C8-N9 -174°; C8-N9-C10-C11 -109°, 0.0
2: C1-C2-N3-C4 -84°; C2-N3-C4-C5 -166°; C6-N7-C8-N9 175°; C8-N9-C10-C11 109°, 2.2
3: C1-C2-N3-C4 -177°; C2-N3-C4-C5 167°; C6-N7-C8-N9 -173°; C8-N9-C10-C11 -110°, 2.6
4: C1-C2-N3-C4 178°; C2-N3-C4-C5 -168°; C6-N7-C8-N9 0°; C8-N9-C10-C11 -119°, 6.1
5: C1-C2-N3-C4 71°; C2-N3-C4-C5 -166°; C6-N7-C8-N9 3°; C8-N9-C10-C11 -119°, 6.7

## CC[C@H]1C[C@H](OC2CCCC2)[C@H]2CCC[C@H]2[C@@H]1C

1: C1-C2-C3-C4 -66°; C4-C5-O6-C7 153°; C5-O6-C7-C8 170°; C2 on C3 equatorial; O6 on C5 axial; C13 on C12 axial; C15 on C16 equatorial; C18 on C17 equatorial, 0.0
2: C1-C2-C3-C4 63°; C4-C5-O6-C7 70°; C5-O6-C7-C8 136°; C2 on C3 equatorial; O6 on C5 axial; C13 on C12 axial; C15 on C16 equatorial; C18 on C17 equatorial, 0.1
3: C1-C2-C3-C4 -68°; C4-C5-O6-C7 141°; C5-O6-C7-C8 75°; C2 on C3 equatorial; O6 on C5 axial; C13 on C12 axial; C15 on C16 equatorial; C18 on C17 equatorial, 1.6
4: C1-C2-C3-C4 58°; C4-C5-O6-C7 138°; C5-O6-C7-C8 73°; C2 on C3 equatorial; O6 on C5 axial; C13 on C12 axial; C15 on C16 equatorial; C18 on C17 equatorial, 1.8
5: C1-C2-C3-C4 -70°; C4-C5-O6-C7 102°; C5-O6-C7-C8 -71°, 7.2

## COCN([C@H]1CCCCCS1)[C@@H]1C[C@H]2C[C@H](C(F)(F)F)[C@H]2N1

1: C1-O2-C3-N4 176°; O2-C3-N4-C5 79°; C3-N4-C5-C6 -61°; C3-N4-C12-C13 -43°; C15-C16-C17-F18 68°, 0.0
2: C1-O2-C3-N4 -178°; O2-C3-N4-C5 66°; C3-N4-C5-C6 141°; C3-N4-C12-C13 24°; C15-C16-C17-F18 -171°, 4.1
3: C1-O2-C3-N4 -177°; O2-C3-N4-C5 66°; C3-N4-C5-C6 -82°; C3-N4-C12-C13 37°; C15-C16-C17-F18 -51°, 8.9
4: C1-O2-C3-N4 -179°; O2-C3-N4-C5 68°; C3-N4-C5-C6 -81°; C3-N4-C12-C13 33°; C15-C16-C17-F18 68°, 9.1
5: C1-O2-C3-N4 177°; O2-C3-N4-C5 78°; C3-N4-C5-C6 -58°; C3-N4-C12-C13 -43°; C15-C16-C17-F18 -51°, 9.3